**Bonds broken and formed (calculated, isolated molecules, 298.15 K, bond dissociation enthalpies in kJ/mol, ±3 kJ/mol)**

CC(=O)Nc1cccc2ccc(C(C)=O)cc12 + Br (hydrogen bromide) → CBr (bromomethane) + CC(=O)Nc1cccc2ccc(C=O)cc12
Broken: C-C in CC(=O)Nc1cccc2ccc(C(C)=O)cc12 356.5, Br-H in Br (hydrogen bromide) 364.7
Formed: C-Br in CBr (bromomethane) 293.5, C-H in CC(=O)Nc1cccc2ccc(C=O)cc12 380.2
ΔH = 721.2 - 673.7 = 47.5 kJ/mol

CC(=O)Nc1cccc2ccc(C=O)cc12 + Cl (hydrogen chloride) → O=Cc1ccc2cccc(Cl)c2c1 + CC(N)=O (acetamide)
Broken: C-N in CC(=O)Nc1cccc2ccc(C=O)cc12 454.4, Cl-H in Cl (hydrogen chloride) 431.1
Formed: C-Cl in O=Cc1ccc2cccc(Cl)c2c1 406.3, N-H in CC(N)=O (acetamide) 466.9
ΔH = 885.5 - 873.2 = 12.3 kJ/mol

CC(=O)Nc1cccc2ccc(O)cc12 + CCl (chloromethane) → C (methane) + CC(=O)Nc1cccc2cc(Cl)c(O)cc12
Broken: H-C in CC(=O)Nc1cccc2ccc(O)cc12 475.8, C-Cl in CCl (chloromethane) 349.7
Formed: H-C in C (methane) 438.0, C-Cl in CC(=O)Nc1cccc2cc(Cl)c(O)cc12 412.7
ΔH = 825.5 - 850.7 = -25.2 kJ/mol

CC(=O)Nc1cccc2ccc(OC(C)=O)cc12 + BrBr (bromine) → CC(=O)OBr + CC(=O)Nc1cccc2ccc(Br)cc12
Broken: O-C in CC(=O)Nc1cccc2ccc(OC(C)=O)cc12 421.1, Br-Br in BrBr (bromine) 192.5
Formed: O-Br in CC(=O)OBr 177.8, C-Br in CC(=O)Nc1cccc2ccc(Br)cc12 344.1
ΔH = 613.6 - 521.9 = 91.7 kJ/mol

CC(=O)Nc1cccc2ccc(S(C)(=O)=O)cc12 + CCl (chloromethane) → CS(C)(=O)=O (dimethyl sulfone) + CC(=O)Nc1cccc2ccc(Cl)cc12
Broken: S-C in CC(=O)Nc1cccc2ccc(S(C)(=O)=O)cc12 352.2, C-Cl in CCl (chloromethane) 349.7
Formed: S-C in CS(C)(=O)=O (dimethyl sulfone) 302.3, C-Cl in CC(=O)Nc1cccc2ccc(Cl)cc12 405.8
ΔH = 701.9 - 708.1 = -6.2 kJ/mol